# Computed bonds broken and formed (isolated molecules, 298.15 K, bond dissociation enthalpies in kcal/mol, machine-learned potential, ±0.6 kcal/mol)

O=CC1CCN(C2CC2)C(=O)C1 + ClCl -> O=CCl + O=C1CC(Cl)CCN1C1CC1
Broken: C-C in O=CC1CCN(C2CC2)C(=O)C1 81.9, Cl-Cl in ClCl 57.8
Formed: C-Cl in O=CCl 82.9, C-Cl in O=C1CC(Cl)CCN1C1CC1 84.8
ΔH = 139.7 - 167.7 = -28.0 kcal/mol

C=C(C)C(C=O)c1ccccc1 + Br -> CBr + C=CC(C=O)c1ccccc1
Broken: C-C in C=C(C)C(C=O)c1ccccc1 99.3, Br-H in Br 87.2
Formed: C-Br in CBr 70.2, C-H in C=CC(C=O)c1ccccc1 108.2
ΔH = 186.5 - 178.4 = 8.1 kcal/mol